Proton affinities (computed, gas phase, 298.15 K, from a machine-learned potential, ±2 kJ/mol):

**OCCC(=S)OC(F)(F)F**

{"ion_formed": "OCCC(=[SH+])OC(F)(F)F", "atom": "S", "proton_affinity_kj_per_mol": 825}
{"ion_formed": "[OH2+]CCC(=S)OC(F)(F)F", "atom": "O", "proton_affinity_kj_per_mol": 815}

**CC(C)C(O)=CC(=O)Cc1ccc(F)cc1**

{"ion_formed": "CC(C)C(O)=CC(=[OH+])Cc1ccc(F)cc1", "atom": "O", "proton_affinity_kj_per_mol": 879}

**CS(=O)(=O)c1cccc(Cc2ccccc2)n1**

{"ion_formed": "CS(=O)(=O)c1cccc(Cc2ccccc2)[nH+]1", "atom": "N", "proton_affinity_kj_per_mol": 938}
{"ion_formed": "CS(=O)(=[OH+])c1cccc(Cc2ccccc2)n1", "atom": "O", "proton_affinity_kj_per_mol": 862}

**CSCC(=O)Nc1cccc([N+](=O)[O-])c1**

{"ion_formed": "CSCC(=[OH+])Nc1cccc([N+](=O)[O-])c1", "atom": "O", "proton_affinity_kj_per_mol": 865}

**NC(=O)C(O)C=CC(F)(F)F**

{"ion_formed": "NC(=[OH+])C(O)C=CC(F)(F)F", "atom": "O", "proton_affinity_kj_per_mol": 852}

**O=[N+]([O-])c1nc(F)cs1**

{"ion_formed": "O=[N+]([O-])c1[nH+]c(F)cs1", "atom": "N", "proton_affinity_kj_per_mol": 800}

**OC(O)Cc1ccc(Cl)cc1**

{"ion_formed": "OC([OH2+])Cc1ccc(Cl)cc1", "atom": "O", "proton_affinity_kj_per_mol": 798}

**S=C=NCc1ccc(Cl)cc1**

{"ion_formed": "S=C=[NH+]Cc1ccc(Cl)cc1", "atom": "N", "proton_affinity_kj_per_mol": 813}
{"ion_formed": "[SH+]=C=NCc1ccc(Cl)cc1", "atom": "S", "proton_affinity_kj_per_mol": 802}